**Computed enthalpies of isomers of C16H26N2S (gas phase, 298.15 K, from a machine-learned potential, ±3 kJ/mol)**

| isomer | ΔH relative to the lowest isomer listed (kJ/mol) |
| --- | --- |
| C#C[C@@H]1C[C@@H]2NCCC[C@H]2C[C@H]2CNCSCC[C@@H]21 | 241 |
| CNc1cccnc1CS[C@@H]1CCC[C@H]1C(C)(C)C | 0 |